## Reaction enthalpies from bond strengths, computed (isolated molecules, 298.15 K, bond dissociation enthalpies in kJ/mol, machine-learned potential, ±2 kJ/mol)

CS(=O)(=O)OCC(O)CCl + chlorine, ClCl -> CS(=O)(=O)OCC(O)(Cl)CCl + hydrogen chloride, Cl; broken C-H in CS(=O)(=O)OCC(O)CCl 393, Cl-Cl in chlorine, ClCl 242; formed C-Cl in CS(=O)(=O)OCC(O)(Cl)CCl 332, H-Cl in hydrogen chloride, Cl 431; ΔH 635 - 763 = -128 kJ/mol